# Electron affinities of radicals, calculated (isolated molecules, 298.15 K, ±3 kJ/mol)

radical: anion, electron affinity (kJ/mol)
- OC(c1cnc2ccccc2n1)C1c2ccccc2[N]CC1Cl: OC(c1cnc2ccccc2n1)C1c2ccccc2[N-]CC1Cl, 197
- [O]C(c1ccsc1)C1CCCCC1: [O-]C(c1ccsc1)C1CCCCC1, 230
- [O]C(c1ncon1)C1CCCCC1: [O-]C(c1ncon1)C1CCCCC1, 242
- [O]C(c1cncnc1)C1CCCCC1: [O-]C(c1cncnc1)C1CCCCC1, 256
- [O]C(c1cccs1)C1CCCc2cnoc21: [O-]C(c1cccs1)C1CCCc2cnoc21, 265
- [O]C(c1nnc2c(n1)OCCCN2)c1ncno1: [O-]C(c1nnc2c(n1)OCCCN2)c1ncno1, 281
- [O]C(c1ccnnc1)C1CCCCCN1: [O-]C(c1ccnnc1)C1CCCCCN1, 284
- OC(c1nnc2c(n1)OCCC[N]2)c1ncno1: OC(c1nnc2c(n1)OCCC[N-]2)c1ncno1, 287
- [O]C(c1cnc2ccccc2n1)C1c2ccccc2NCC1Cl: [O-]C(c1cnc2ccccc2n1)C1c2ccccc2NCC1Cl, 298
- [O]C(c1nccc2nnccc12)C1CCc2n[nH]nc21: [O-]C(c1nccc2nnccc12)C1CCc2n[nH]nc21, 303
- [O]C(c1ncc[nH]1)c1csc2cnccc12: [O-]C(c1ncc[nH]1)c1csc2cnccc12, 312
- OC(C1=NC=C[N]1)c1csc2cnccc12: OC(c1ncc[n-]1)c1csc2cnccc12, 317
- OC(c1nccc2nnccc12)C1CCC2=N[N]N=C21: OC(c1nccc2nnccc12)C1CCc2n[n-]nc21, 358